Reaction energies, computed (gas phase, 298.15 K, ±2 kJ/mol)

reaction	type	reaction enthalpy (kJ/mol)	ΔG (kJ/mol)
CCN(C)C=O + chlorine (ClCl) ⇌ CC(Cl)N(C)C=O + hydrogen chloride (Cl)	chlorination of a saturated carbon	-134	-130
CCN(C)C=O + methane (C) ⇌ ethane (CC) + N,N-dimethylformamide (CN(C)C=O)	exchange of groups with methane	17	13
CCN(C)C=O + hydrogen peroxide (OO) ⇌ CCN(C)C(=O)O + water (O)	oxidation of the C(=O)-H group with hydrogen peroxide	-344	-339
CCN(C)C=O + chlorine (ClCl) ⇌ CN(C=O)CCCl + hydrogen chloride (Cl)	chlorination of a saturated carbon	-120	-116
CCN(C)C=O + water (O) ⇌ CCNC + formic acid (O=CO)	hydrolysis of the C(=O)-N bond	38	34